Calculated bonds broken and formed (gas phase, 298.15 K, bond dissociation enthalpies in kJ/mol, from a machine-learned potential, ±2 kJ/mol)

COC(=O)C=CC1CO1 + N (ammonia) → COC(=O)C=C(N)C1CO1 + [H][H] (hydrogen)
Broken: C-H in COC(=O)C=CC1CO1 464.8, N-H in N (ammonia) 448.6
Formed: C-N in COC(=O)C=C(N)C1CO1 472.9, H-H in [H][H] (hydrogen) 435.4
ΔH = 913.4 - 908.3 = 5.1 kJ/mol